Calculated positions (Å), relaxed molecules. Atoms in the order of the SMILES, hydrogens last

atom x y z
C1 2.024 1.067 0.759
C2 1.831 0.078 -0.109
C3 0.791 0.106 -1.192
N4 1.438 -0.133 -2.473
N5 -0.197 -0.944 -1.051
C6 -1.126 -0.940 -0.036
C7 -1.444 0.078 0.780
C8 -2.537 -0.055 1.766
Cl9 -1.910 -0.070 3.469
H10 2.770 0.998 1.537
H11 1.433 1.973 0.718
H12 2.423 -0.830 -0.061
H13 0.254 1.061 -1.142
H14 0.780 0.017 -3.227
H15 2.211 0.507 -2.597
H16 0.149 -1.846 -1.333
H17 -1.672 -1.872 0.050
H18 -0.901 1.011 0.762
H19 -3.233 0.778 1.742
H20 -3.084 -0.985 1.640

SMILES: C=C[C@@H](N)N/C=C/CCl

atom x y z
C1 -1.619 -0.799 3.090
N2 -1.424 -1.090 1.681
C3 -1.513 -2.498 1.349
C4 -0.521 -0.283 1.016
N5 -0.027 0.736 1.611
C6 -0.235 -0.678 -0.428
C7 0.542 0.355 -1.190
C8 1.909 0.209 -1.407
C9 2.637 1.175 -2.096
C10 1.970 2.291 -2.562
F11 2.662 3.230 -3.229
C12 0.613 2.476 -2.365
C13 -0.094 1.500 -1.676
H14 -2.502 -1.336 3.432
H15 -0.757 -1.101 3.691
H16 -1.760 0.268 3.222
H17 -0.649 -3.068 1.713
H18 -2.406 -2.907 1.816
H19 -1.601 -2.648 0.278
H20 0.548 1.268 0.965
H21 0.316 -1.621 -0.429
H22 -1.186 -0.871 -0.928
H23 2.418 -0.669 -1.032
H24 3.697 1.069 -2.272
H25 0.133 3.365 -2.744
H26 -1.154 1.632 -1.505

SMILES: CN(C)C(=N)Cc1ccc(F)cc1

atom x y z
C1 2.905 -2.117 -1.186
S2 3.970 -0.670 -1.322
C3 2.721 0.597 -1.727
O4 2.137 0.380 -2.991
C5 1.660 0.665 -0.683
C6 0.369 0.404 -0.910
C7 -0.705 0.424 0.086
C8 -0.478 0.542 1.462
C9 -1.526 0.559 2.365
C10 -2.850 0.451 1.926
N11 -3.907 0.525 2.834
C12 -3.089 0.326 0.558
C13 -2.031 0.311 -0.339
H14 2.271 -2.052 -0.306
H15 2.293 -2.217 -2.078
H16 3.564 -2.978 -1.102
H17 3.308 1.521 -1.720
H18 2.855 0.193 -3.601
H19 2.021 0.928 0.304
H20 0.071 0.166 -1.924
H21 0.533 0.613 1.839
H22 -1.325 0.653 3.425
H23 -4.756 0.086 2.520
H24 -3.670 0.239 3.769
H25 -4.105 0.242 0.198
H26 -2.235 0.211 -1.397

SMILES: CS[C@@H](O)/C=C/c1ccc(N)cc1